Isomers of C15H18O3 (computed, isolated molecules, 298.15 K, from a machine-learned potential, ±1.2 kJ/mol):

isomer,relative enthalpy (kJ/mol)
C=C[C@@H](OC/C=C/C(=O)OC)c1ccc(C)cc1,0.0
C=C[C@@H](OC/C=C\C(=O)OC)c1ccc(C)cc1,2.1